## Enthalpies of homolysis, computed (isolated molecules, 298.15 K, some bonds left out, ±2 kJ/mol)

### CC(C)C1CCCC(F)O1

bond: radicals formed, enthalpy of homolysis (kJ/mol)
C-C: C[CH]C + FC1CCC[CH]O1, 366
C-C: [CH3] + C[CH]C1CCCC(F)O1, 372
C-H: CC(C)[C]1CCCC(F)O1 + [H], 403
C-H: C[C](C)C1CCCC(F)O1 + [H], 408
C-H: CC(C)C1CCC[C](F)O1 + [H], 412
C-H: CC(C)C1C[CH]CC(F)O1 + [H], 416
C-H: CC(C)C1[CH]CCC(F)O1 + [H], 420
C-H: [CH2]C(C)C1CCCC(F)O1 + [H], 426
C-F: CC(C)C1CCC[CH]O1 + [F], 496

### CC(C)C1CCCC(N(C)C)O1

C-N: C[N]C1CCCC(C(C)C)O1 + [CH3], 334
C-N: CC(C)C1CCC[CH]O1 + C[N]C, 340
C-C: C[CH]C + CN(C)C1CCC[CH]O1, 360
C-C: [CH3] + C[CH]C1CCCC(N(C)C)O1, 372
C-H: CC(C)C1CCC[C](N(C)C)O1 + [H], 390
C-H: [CH2]N(C)C1CCCC(C(C)C)O1 + [H], 392
C-H: CC(C)[C]1CCCC(N(C)C)O1 + [H], 397
C-H: C[C](C)C1CCCC(N(C)C)O1 + [H], 408
C-H: CC(C)C1C[CH]CC(N(C)C)O1 + [H], 414
C-H: CC(C)C1CC[CH]C(N(C)C)O1 + [H], 418
C-H: CC(C)C1[CH]CCC(N(C)C)O1 + [H], 419
C-H: [CH2]C(C)C1CCCC(N(C)C)O1 + [H], 426

### CC(C)C1CCCC(N)O1

C-C: C[CH]C + NC1CCC[CH]O1, 360
C-C: [CH3] + C[CH]C1CCCC(N)O1, 372
C-N: CC(C)C1CCC[CH]O1 + [NH2], 378
C-H: CC(C)C1CCC[C](N)O1 + [H], 395
C-H: CC(C)[C]1CCCC(N)O1 + [H], 398
C-H: C[C](C)C1CCCC(N)O1 + [H], 408
C-H: CC(C)C1C[CH]CC(N)O1 + [H], 413
C-H: CC(C)C1[CH]CCC(N)O1 + [H], 419
C-H: CC(C)C1CC[CH]C(N)O1 + [H], 422
C-H: [CH2]C(C)C1CCCC(N)O1 + [H], 426
N-H: CC(C)C1CCCC([NH])O1 + [H], 429

### CC(C)C1CCCC(S)O1

C-S: CC(C)C1CCC[CH]O1 + [SH], 303
C-C: C[CH]C + SC1CCC[CH]O1, 362
S-H: CC(C)C1CCCC([S])O1 + [H], 364
C-C: [CH3] + C[CH]C1CCCC(S)O1, 371
C-H: CC(C)C1CCC[C](S)O1 + [H], 386
C-H: CC(C)[C]1CCCC(S)O1 + [H], 400
C-H: C[C](C)C1CCCC(S)O1 + [H], 406
C-H: CC(C)C1CC[CH]C(S)O1 + [H], 411
C-H: CC(C)C1C[CH]CC(S)O1 + [H], 412
C-H: CC(C)C1[CH]CCC(S)O1 + [H], 420
C-H: [CH2]C(C)C1CCCC(S)O1 + [H], 426